## Computed bond strengths (isolated molecules, 298.15 K, machine-learned potential, ±0.5 kcal/mol)

### CCc1cc(C)oc1C(C)(C)C

bond: radicals formed; bond dissociation enthalpy (kcal/mol)
C-C: CCc1cc(C)oc1[C](C)C + methyl radical ([CH3]); 72.5
C-C: methyl radical ([CH3]) + [CH2]c1cc(C)oc1C(C)(C)C; 77.3
C-H: [CH2]c1cc(CC)c(C(C)(C)C)o1 + hydrogen atom ([H]); 86.0
C-H: C[CH]c1cc(C)oc1C(C)(C)C + hydrogen atom ([H]); 87.8
C-H: [CH2]Cc1cc(C)oc1C(C)(C)C + hydrogen atom ([H]); 101.3
C-H: [CH2]C(C)(C)c1oc(C)cc1CC + hydrogen atom ([H]); 101.8
C-C: ethyl radical ([CH2]C) + Cc1c[c]c(C(C)(C)C)o1; 106.2
C-C: CCc1[c]oc(C)c1 + tert-butyl radical (C[C](C)C); 107.0
C-C: CCc1c[c]oc1C(C)(C)C + methyl radical ([CH3]); 112.1
C-H: CCc1[c]c(C)oc1C(C)(C)C + hydrogen atom ([H]); 119.3

### CCc1cc(C)oc1CO

C-O: [CH2]c1oc(C)cc1CC + hydroxyl radical ([OH]); 76.8
C-C: methyl radical ([CH3]) + [CH2]c1cc(C)oc1CO; 77.9
C-H: CCc1cc(C)oc1[CH]O + hydrogen atom ([H]); 80.9
C-H: [CH2]c1cc(CC)c(CO)o1 + hydrogen atom ([H]); 86.4
C-H: C[CH]c1cc(C)oc1CO + hydrogen atom ([H]); 88.0
C-H: [CH2]Cc1cc(C)oc1CO + hydrogen atom ([H]); 101.7
O-H: CCc1cc(C)oc1C[O] + hydrogen atom ([H]); 106.6
C-C: CCc1[c]oc(C)c1 + [CH2]O; 108.1
C-C: ethyl radical ([CH2]C) + Cc1c[c]c(CO)o1; 109.4
C-C: CCc1c[c]oc1CO + methyl radical ([CH3]); 112.5
C-H: CCc1[c]c(C)oc1CO + hydrogen atom ([H]); 119.4

### CCc1cc(C2CC2)c(-c2ccccc2)o1

C-C: methyl radical ([CH3]) + [CH2]c1cc(C2CC2)c(-c2ccccc2)o1; 72.7
C-H: C[CH]c1cc(C2CC2)c(-c2ccccc2)o1 + hydrogen atom ([H]); 82.5
C-H: CCc1cc([C]2CC2)c(-c2ccccc2)o1 + hydrogen atom ([H]); 96.1
C-H: [CH2]Cc1cc(C2CC2)c(-c2ccccc2)o1 + hydrogen atom ([H]); 102.2
C-H: CCc1cc(C2[CH]C2)c(-c2ccccc2)o1 + hydrogen atom ([H]); 109.0
C-C: ethyl radical ([CH2]C) + [c]1cc(C2CC2)c(-c2ccccc2)o1; 111.5
C-H: CCc1cc(C2CC2)c(-c2[c]cccc2)o1 + hydrogen atom ([H]); 112.2
C-H: CCc1cc(C2CC2)c(-c2c[c]ccc2)o1 + hydrogen atom ([H]); 112.5
C-H: CCc1cc(C2CC2)c(-c2cc[c]cc2)o1 + hydrogen atom ([H]); 112.9
C-C: CCc1c[c]c(-c2ccccc2)o1 + [CH]1CC1; 118.4
C-H: CCc1[c]c(C2CC2)c(-c2ccccc2)o1 + hydrogen atom ([H]); 119.8
C-C: CCc1cc(C2CC2)[c]o1 + phenyl radical ([c]1ccccc1); 127.6

### CCc1cc(C=O)c(F)o1

C-C: methyl radical ([CH3]) + [CH2]c1cc(C=O)c(F)o1; 75.5
C-H: C[CH]c1cc(C=O)c(F)o1 + hydrogen atom ([H]); 85.2
C-H: CCc1cc([C]=O)c(F)o1 + hydrogen atom ([H]); 90.9
C-H: [CH2]Cc1cc(C=O)c(F)o1 + hydrogen atom ([H]); 102.3
C-C: CCc1c[c]c(F)o1 + formyl radical ([CH]=O); 108.1
C-C: ethyl radical ([CH2]C) + O=Cc1c[c]oc1F; 114.1
C-H: CCc1[c]c(C=O)c(F)o1 + hydrogen atom ([H]); 121.5
C-F: CCc1cc(C=O)[c]o1 + fluorine atom ([F]); 130.1

### CCc1cc(CO)oc1S

S-H: CCc1cc(CO)oc1[S] + hydrogen atom ([H]); 70.8
C-O: [CH2]c1cc(CC)c(S)o1 + hydroxyl radical ([OH]); 77.2
C-C: methyl radical ([CH3]) + [CH2]c1cc(CO)oc1S; 77.8
C-H: CCc1cc([CH]O)oc1S + hydrogen atom ([H]); 80.3
C-H: C[CH]c1cc(CO)oc1S + hydrogen atom ([H]); 87.7
C-S: CCc1[c]oc(CO)c1 + sulfanyl radical ([SH]); 95.8
C-H: [CH2]Cc1cc(CO)oc1S + hydrogen atom ([H]); 101.6
O-H: CCc1cc(C[O])oc1S + hydrogen atom ([H]); 106.1
C-C: CCc1c[c]oc1S + [CH2]O; 107.3
C-C: ethyl radical ([CH2]C) + OCc1c[c]c(S)o1; 110.7
C-H: CCc1[c]c(CO)oc1S + hydrogen atom ([H]); 119.4

### CCc1cc(N(C)C)c(C(F)(F)F)o1

C-N: CCc1cc([N]C)c(C(F)(F)F)o1 + methyl radical ([CH3]); 68.3
C-C: methyl radical ([CH3]) + [CH2]c1cc(N(C)C)c(C(F)(F)F)o1; 74.7
C-H: C[CH]c1cc(N(C)C)c(C(F)(F)F)o1 + hydrogen atom ([H]); 84.1
C-H: [CH2]N(C)c1cc(CC)oc1C(F)(F)F + hydrogen atom ([H]); 91.3
C-N: CCc1c[c]c(C(F)(F)F)o1 + C[N]C; 98.9
C-H: [CH2]Cc1cc(N(C)C)c(C(F)(F)F)o1 + hydrogen atom ([H]); 102.4
C-C: CCc1cc(N(C)C)[c]o1 + F[C](F)F; 109.3
C-C: ethyl radical ([CH2]C) + CN(C)c1c[c]oc1C(F)(F)F; 112.0
C-F: CCc1cc(N(C)C)c([C](F)F)o1 + fluorine atom ([F]); 117.5
C-H: CCc1[c]c(N(C)C)c(C(F)(F)F)o1 + hydrogen atom ([H]); 119.6